## Bond lengths and angles of CC(=O)Nc1ccc([N+](=O)[O-])nc1 (computed, gas phase, atoms numbered as in the SMILES, hydrogens last)

{"bond": "C1-C2", "length_angstrom": 1.508}
{"bond": "C2=O3", "length_angstrom": 1.212}
{"bond": "C2-N4", "length_angstrom": 1.378}
{"bond": "N4-C5", "length_angstrom": 1.395}
{"bond": "C5:C6", "length_angstrom": 1.395}
{"bond": "C6:C7", "length_angstrom": 1.388}
{"bond": "C7:C8", "length_angstrom": 1.383}
{"bond": "C8-N9", "length_angstrom": 1.483}
{"bond": "N9=O10", "length_angstrom": 1.226}
{"bond": "N9-O11", "length_angstrom": 1.214}
{"bond": "C8:N12", "length_angstrom": 1.317}
{"bond": "N12:C13", "length_angstrom": 1.324}
{"bond": "C13:C5", "length_angstrom": 1.401}

{"angle": "C1-C2-O3", "value_degrees": 122.9}
{"angle": "C1-C2-N4", "value_degrees": 113.9}
{"angle": "O3-C2-N4", "value_degrees": 123.2}
{"angle": "C2-N4-C5", "value_degrees": 127.9}
{"angle": "N4-C5-C6", "value_degrees": 124.6}
{"angle": "N4-C5-C13", "value_degrees": 117.2}
{"angle": "C6-C5-C13", "value_degrees": 118.2}
{"angle": "C5-C6-C7", "value_degrees": 118.1}
{"angle": "C6-C7-C8", "value_degrees": 117.9}
{"angle": "C7-C8-N9", "value_degrees": 119.0}
{"angle": "C7-C8-N12", "value_degrees": 125.4}
{"angle": "N9-C8-N12", "value_degrees": 115.6}
{"angle": "C8-N9-O10", "value_degrees": 116.3}
{"angle": "C8-N9-O11", "value_degrees": 118.2}